# Geometry, computed (isolated molecules, Å, at the energy minimum)

## O=C(B(O)O)c1ccccn1, C6H6BNO3

Rotational constants (GHz): 2.498, 0.746, 0.574

17
O=C(B(O)O)c1ccccn1 C6H6BNO3
N -0.774 -0.519 -0.249
H -0.413 -0.586 -2.073
C 0.320 0.467 1.646
O 0.200 -0.325 -2.785
C 0.237 0.182 0.285
H 1.164 1.036 2.005
H -2.533 -1.522 0.103
O 2.255 1.286 -0.184
C -0.684 0.008 2.483
O 2.233 0.860 -2.999
H -0.652 0.210 3.544
B 1.223 0.369 -2.245
H 2.111 0.647 -3.927
H -2.535 -1.100 2.548
C -1.734 -0.959 0.566
C -1.733 -0.721 1.934
C 1.316 0.667 -0.654

## O=C(B(O)O)c1ccnnc1, C5H5BN2O3

Rotational constants (GHz): 2.596, 0.696, 0.549

16
O=C(B(O)O)c1ccnnc1 C5H5BN2O3
C 0.779 -0.495 0.952
O 1.275 -0.848 -2.023
H 1.453 -0.958 0.247
B 0.133 -0.133 -2.158
C -0.695 0.423 -0.887
C 0.991 -0.593 2.328
H 1.642 -1.104 -2.874
O -1.705 1.061 -1.165
H 1.837 -1.136 2.726
C -0.328 0.220 0.542
N 0.200 -0.044 3.242
H -2.007 1.346 1.295
O -0.382 0.160 -3.368
N -0.876 0.649 2.848
C -1.126 0.775 1.552
H -1.190 0.676 -3.256

## O=C(B(O)O)c1ncc(S)o1, C4H4BNO4S

Rotational constants (GHz): 2.824, 0.470, 0.404

15
O=C(B(O)O)c1ncc(S)o1 C4H4BNO4S
O 1.269 0.865 3.339
C -0.332 0.137 -0.085
C -1.243 -0.282 -1.985
B 1.213 0.453 2.056
C -0.235 0.568 1.340
O -1.504 0.224 -0.741
N 0.639 -0.355 -0.801
H -3.315 -1.094 -2.568
O -1.229 0.981 1.904
O 2.295 -0.026 1.408
H 2.153 0.774 3.704
H 2.082 -0.278 0.495
S -2.479 -0.261 -3.201
H 0.618 -1.069 -2.839
C 0.068 -0.635 -2.025

## O=C(Br)c1nc(/N=N/[C@@H]2CCC[C@H](/C=N/O)C2)cs1, C11H13BrN4O2S

Rotational constants (GHz): 0.502, 0.080, 0.076

32
O=C(Br)c1nc(/N=N/[C@@H]2CCC[C@H](/C=N/O)C2)cs1 C11H13BrN4O2S
H -0.687 0.515 1.216
C 1.386 0.035 1.608
H 0.053 -4.113 0.008
H 1.594 1.022 2.024
H 2.258 -0.261 1.018
H 2.021 -1.044 3.361
C 0.180 0.115 0.682
S 1.072 4.046 -3.550
C -1.208 5.582 -3.597
N 0.507 1.006 -0.430
N -0.323 1.923 -0.570
N -1.825 -4.168 0.831
C -0.698 -3.616 0.620
H -1.282 -1.973 1.788
N -0.929 3.736 -1.966
H -2.775 -5.716 0.415
H 1.997 2.153 -2.299
C -0.495 4.461 -2.958
C 1.149 2.809 -2.396
C -0.004 2.794 -1.646
C -0.156 -1.254 0.101
O -0.759 6.222 -4.496
H -1.037 -1.175 -0.539
C -0.404 -2.278 1.212
Br -2.946 5.942 -2.860
O -1.894 -5.414 0.187
C 1.142 -0.979 2.720
H 1.664 -2.735 1.591
C 0.804 -2.351 2.149
H 0.677 -1.585 -0.527
H 0.316 -0.637 3.349
H 0.601 -3.061 2.952

## O=C(Br)c1ncc(F)c2ncnnc12, C7H2BrFN4O

Rotational constants (GHz): 0.977, 0.331, 0.263

16
O=C(Br)c1ncc(F)c2ncnnc12 C7H2BrFN4O
F -0.731 -0.740 -2.974
C 1.783 -0.433 1.965
Br 2.034 -2.147 2.827
C -2.133 1.813 -0.111
C -0.177 -0.652 -1.775
C 1.036 -0.535 0.666
N 1.485 -1.383 -0.219
C -0.080 0.313 0.422
H 1.293 -2.143 -2.150
C 0.889 -1.438 -1.438
N -1.769 1.048 -1.107
N -0.563 1.118 1.409
N -1.586 1.866 1.146
C -0.705 0.258 -0.833
O 2.192 0.574 2.432
H -2.969 2.481 -0.259

## O=C(C#CB(O)O)c1cnoc1, C6H4BNO4

Rotational constants (GHz): 2.003, 0.405, 0.345

16
O=C(C#CB(O)O)c1cnoc1 C6H4BNO4
H -1.853 -4.187 -0.684
H 2.027 3.558 0.083
C -1.260 -0.922 -0.569
C -0.712 0.161 -0.562
C 2.104 2.557 0.471
O -0.405 2.401 -1.150
C 1.799 0.456 0.977
B -2.015 -2.267 -0.585
N 3.106 2.236 1.239
H 1.528 -0.573 1.138
O 2.911 0.884 1.566
O -1.293 -3.407 -0.671
O -3.370 -2.324 -0.508
H -3.788 -1.463 -0.465
C -0.002 1.432 -0.539
C 1.222 1.458 0.261